Reaction thermochemistry (computed, isolated molecules, 298.15 K, ±2 to 5 kJ/mol):

reaction: type | ΔH (kJ/mol) | ΔG (kJ/mol)
- CCC(N)C(=O)OCO + methane, C -> propane, CCC + NCC(=O)OCO: exchange of groups with methane | 21.6 | 13.4
- CCC(N)C(=O)OCO -> CCC(N)C(=O)OC=O + hydrogen, [H][H]: loss of hydrogen from the alcohol | 65.6 | 26.8
- CCC(N)C(=O)OCO + chlorine, ClCl -> CCC(N)(Cl)C(=O)OCO + hydrogen chloride, Cl: chlorination of a saturated carbon | -136.6 | -131.5
- CCC(N)C(=O)OCO + chlorine, ClCl -> NC(CCCl)C(=O)OCO + hydrogen chloride, Cl: chlorination of a saturated carbon | -120.0 | -115.8
- CCC(N)C(=O)OCO + water, O -> CCC(N)C(=O)O + OCO: hydrolysis of the C(=O)-O bond | 14.9 | 9.4
- C=CC(=O)OCC=O + hydroxylamine, NO -> C=CC(=O)OCC=NO + water, O: oxime formation | -56.9 | -50.7
- C=CC(=O)OCC=O + hydrogen bromide, Br -> CC(Br)C(=O)OCC=O: addition of hydrogen bromide to the C=C bond | -65.2 | -19.2
- C=CC(=O)OCC=O + chlorine, ClCl -> C=CC(=O)OC(Cl)C=O + hydrogen chloride, Cl: chlorination of a saturated carbon | -109.7 | -107.3
- C=CC(=O)OCC=O + hydrogen cyanide, C#N -> C=CC(=O)OCC(O)C#N: addition of hydrogen cyanide to the carbonyl group | -64.9 | -15.0
- C=CC(=O)OCC=O + hydrogen peroxide, OO -> C=CC(=O)OCC(=O)O + water, O: oxidation of the C(=O)-H group with hydrogen peroxide | -369.2 | -362.7
- C=CC(=O)OCC=O + hydrogen chloride, Cl -> O=CCOC(=O)CCCl: addition of hydrogen chloride to the C=C bond | -60.2 | -14.6
- C=CC(=O)OCC=O + water, O -> CC(O)C(=O)OCC=O: addition of water to the C=C bond | -50.4 | -2.6
- C=CC(=O)OCC=O + hydrogen, [H][H] -> CCC(=O)OCC=O: hydrogenation of the C=C bond | -129.7 | -94.1
- Clc1cncc(Cl)c1 + nitric acid, O[N+](=O)[O-] -> O=[N+]([O-])c1ncc(Cl)cc1Cl + water, O: nitration of the aromatic ring with nitric acid | -92.5 | -89.8
- Clc1cncc(Cl)c1 + chlorine, ClCl -> Clc1cnc(Cl)c(Cl)c1 + hydrogen chloride, Cl: chlorination of the aromatic ring | -117.6 | -117.0
- Clc1cncc(Cl)c1 + chlorine, ClCl -> Clc1cncc(Cl)c1Cl + hydrogen chloride, Cl: chlorination of the aromatic ring | -107.2 | -104.4
- Clc1cncc(Cl)c1 + nitric acid, O[N+](=O)[O-] -> O=[N+]([O-])c1c(Cl)cncc1Cl + water, O: nitration of the aromatic ring with nitric acid | -78.1 | -73.4
- O=CC1C(=O)NC(=O)C1C1CC1 + hydrogen cyanide, C#N -> N#CC(O)C1C(=O)NC(=O)C1C1CC1: addition of hydrogen cyanide to the carbonyl group | -63.4 | -14.4
- O=CC1C(=O)NC(=O)C1C1CC1 + hydrogen peroxide, OO -> O=C(O)C1C(=O)NC(=O)C1C1CC1 + water, O: oxidation of the C(=O)-H group with hydrogen peroxide | -368.1 | -359.6
- O=CC1C(=O)NC(=O)C1C1CC1 + chlorine, ClCl -> O=CC1C(=O)NC(=O)C1C1(Cl)CC1 + hydrogen chloride, Cl: chlorination of a saturated carbon | -126.9 | -122.7
- O=CC1C(=O)NC(=O)C1C1CC1 + hydrogen, [H][H] -> CC(C)C1C(=O)NC(=O)C1C=O: opening of the three-membered ring with hydrogen | -160.7 | -126.1
- O=CC1C(=O)NC(=O)C1C1CC1 + hydrogen, [H][H] -> O=C1NC(=O)C(C2CC2)C1CO: hydrogenation of the C=O bond | -82.6 | -44.3
- O=CC1C(=O)NC(=O)C1C1CC1 + methane, C -> formaldehyde, C=O + CC1C(=O)NC(=O)C1C1CC1: exchange of groups with methane | 37.3 | 32.2
- O=CC1C(=O)NC(=O)C1C1CC1 + hydrogen, [H][H] -> CCCC1C(=O)NC(=O)C1C=O: opening of the three-membered ring with hydrogen | -153.6 | -121.1
- O=CC1C(=O)NC(=O)C1C1CC1 + methanol, CO -> COC(O)C1C(=O)NC(=O)C1C1CC1: addition of methanol to the carbonyl group | -65.2 | -8.1
- C=Cc1ccc([N+](=O)[O-])nn1 + 1,3-butadiene, C=CC=C -> O=[N+]([O-])c1ccc(C2CC=CCC2)nn1: Diels-Alder reaction with 1,3-butadiene | -162.0 | -100.1
- C=Cc1ccc([N+](=O)[O-])nn1 + 3 hydrogen, [H][H] -> C=Cc1ccc(N)nn1 + 2 water, O: reduction of the nitro group with hydrogen | -502.3 | -488.2
- C=Cc1ccc([N+](=O)[O-])nn1 + hydrogen, [H][H] -> CCc1ccc([N+](=O)[O-])nn1: hydrogenation of the C=C bond | -122.8 | -87.5
- C=Cc1ccc([N+](=O)[O-])nn1 + hydrogen bromide, Br -> O=[N+]([O-])c1ccc(CCBr)nn1: addition of hydrogen bromide to the C=C bond | -66.5 | -20.5
- C=Cc1ccc([N+](=O)[O-])nn1 + water, O -> O=[N+]([O-])c1ccc(CCO)nn1: addition of water to the C=C bond | -38.6 | 9.9
- C=Cc1ccc([N+](=O)[O-])nn1 + chlorine, ClCl -> C=Cc1nnc([N+](=O)[O-])cc1Cl + hydrogen chloride, Cl: chlorination of the aromatic ring | -112.0 | -109.8
- C=Cc1ccc([N+](=O)[O-])nn1 + methane, C -> ethylene, C=C + Cc1ccc([N+](=O)[O-])nn1: exchange of groups with methane | 24.1 | 17.7
- C=Cc1ccc([N+](=O)[O-])nn1 + hydrogen bromide, Br -> CC(Br)c1ccc([N+](=O)[O-])nn1: addition of hydrogen bromide to the C=C bond | -66.8 | -21.4
- CCOC(=CC12CCCCC1CCO2)c1cc(C(N)=O)ccn1 + hydrogen bromide, Br -> CCOC(Br)(CC12CCCCC1CCO2)c1cc(C(N)=O)ccn1: addition of hydrogen bromide to the C=C bond | -48.6 | 1.8
- CCOC(=CC12CCCCC1CCO2)c1cc(C(N)=O)ccn1 + water, O -> CCOC(=CC12CCCCC1CCO2)c1cc(C(=O)O)ccn1 + ammonia, N: hydrolysis of the C(=O)-N bond | 3.0 | 3.2
- CCOC(=CC12CCCCC1CCO2)c1cc(C(N)=O)ccn1 + chlorine, ClCl -> CCOC(=CC12CCCCC1CCO2)c1nccc(C(N)=O)c1Cl + hydrogen chloride, Cl: chlorination of the aromatic ring | -97.4 | -94.5
- CCOC(=CC12CCCCC1CCO2)c1cc(C(N)=O)ccn1 + nitric acid, O[N+](=O)[O-] -> CCOC(=CC12CCCCC1CCO2)c1nccc(C(N)=O)c1[N+](=O)[O-] + water, O: nitration of the aromatic ring with nitric acid | -85.3 | -75.7
- CCOC(=CC12CCCCC1CCO2)c1cc(C(N)=O)ccn1 + hydrogen, [H][H] -> CCOC(CC12CCCCC1CCO2)c1cc(C(N)=O)ccn1: hydrogenation of the C=C bond | -118.1 | -80.2
- CCOC(=CC12CCCCC1CCO2)c1cc(C(N)=O)ccn1 + water, O -> CCOC(O)(CC12CCCCC1CCO2)c1cc(C(N)=O)ccn1: addition of water to the C=C bond | -69.5 | -17.9
- CCOC(=CC12CCCCC1CCO2)c1cc(C(N)=O)ccn1 + water, O -> CCOC(c1cc(C(N)=O)ccn1)C(O)C12CCCCC1CCO2: addition of water to the C=C bond | -28.8 | 21.1
- CCOC(=CC12CCCCC1CCO2)c1cc(C(N)=O)ccn1 + chlorine, ClCl -> CCOC(=CC12OCCC1CCCC2Cl)c1cc(C(N)=O)ccn1 + hydrogen chloride, Cl: chlorination of a saturated carbon | -129.6 | -124.9
- CC(C)(C)c1ccc2ccc(CN)cc2n1 + methane, C -> ethane, CC + CC(C)c1ccc2ccc(CN)cc2n1: exchange of groups with methane | 16.7 | 9.6
- CC(C)(C)c1ccc2ccc(CN)cc2n1 + nitric acid, O[N+](=O)[O-] -> CC(C)(C)c1ccc2ccc(CN)c([N+](=O)[O-])c2n1 + water, O: nitration of the aromatic ring with nitric acid | -109.7 | -103.5
- CC(C)(C)c1ccc2ccc(CN)cc2n1 + nitric acid, O[N+](=O)[O-] -> CC(C)(C)c1ccc2cc([N+](=O)[O-])c(CN)cc2n1 + water, O: nitration of the aromatic ring with nitric acid | -118.9 | -110.7
- CC(C)(C)c1ccc2ccc(CN)cc2n1 + chlorine, ClCl -> CC(C)(C)c1ccc2ccc(C(N)Cl)cc2n1 + hydrogen chloride, Cl: chlorination of a saturated carbon | -142.4 | -137.9
- CC(C)(C)c1ccc2ccc(CN)cc2n1 + chlorine, ClCl -> CC(C)(C)c1ccc2c(Cl)cc(CN)cc2n1 + hydrogen chloride, Cl: chlorination of the aromatic ring | -124.0 | -121.7
- CC(C)(C)c1ccc2ccc(CN)cc2n1 + chlorine, ClCl -> CC(C)(C)c1ccc2ccc(CN)c(Cl)c2n1 + hydrogen chloride, Cl: chlorination of the aromatic ring | -118.4 | -115.4
- CC(C)(C)c1ccc2ccc(CN)cc2n1 + methane, C -> methylamine, CN + Cc1ccc2ccc(C(C)(C)C)nc2c1: exchange of groups with methane | 16.9 | 6.8
- CC(C)(C)c1ccc2ccc(CN)cc2n1 + chlorine, ClCl -> CC(C)(CCl)c1ccc2ccc(CN)cc2n1 + hydrogen chloride, Cl: chlorination of a saturated carbon | -123.2 | -119.7
- NCC1(C(=O)O)CCC1 + methane, C -> CC1(CN)CCC1 + formic acid, O=CO: exchange of groups with methane | 45.4 | 34.5
- NCC1(C(=O)O)CCC1 -> aminomethylcyclobutane, NCC1CCC1 + carbon dioxide, O=C=O: loss of carbon dioxide | -10.8 | -60.1
- NCC1(C(=O)O)CCC1 + methylamine, CN -> CNC(=O)C1(CN)CCC1 + water, O: condensation of the acid with methylamine | -30.2 | -28.0
- NCC1(C(=O)O)CCC1 + hydrogen, [H][H] -> CCC(C)(CN)C(=O)O: opening of the four-membered ring with hydrogen | -140.0 | -108.4
- NCC1(C(=O)O)CCC1 + chlorine, ClCl -> NCC1(C(=O)O)CC(Cl)C1 + hydrogen chloride, Cl: chlorination of a saturated carbon | -129.5 | -127.9
- NCC1(C(=O)O)CCC1 + methane, C -> CC1(C(=O)O)CCC1 + methylamine, CN: exchange of groups with methane | 27.5 | 15.6
- NCC1(C(=O)O)CCC1 + chlorine, ClCl -> NC(Cl)C1(C(=O)O)CCC1 + hydrogen chloride, Cl: chlorination of a saturated carbon | -142.6 | -140.9
- NCC1(C(=O)O)CCC1 + hydrogen, [H][H] -> CCCC(CN)C(=O)O: opening of the four-membered ring with hydrogen | -132.3 | -104.5